Calculated enthalpies of isomers (isolated molecules, 298.15 K):

C11H20O3 (±1 kJ/mol)

| isomer | enthalpy above the lowest of these (kJ/mol) |
| --- | --- |
| CC[C@H]1CC[C@@H](OC(C)=O)[C@@H](OC)C1 | 0 |
| CC[C@H]1CC[C@H](OC(C)=O)[C@@H](OC)C1 | 3 |
| CC[C@H]1CC[C@@H](OC(C)=O)[C@H](OC)C1 | 4 |
| CC[C@H]1CC[C@H](OC(C)=O)[C@H](OC)C1 | 4 |

C11H18O2 (±2 kJ/mol)

| isomer | enthalpy above the lowest of these (kJ/mol) |
| --- | --- |
| CC(C)(C)[C@H]1C=CCC[C@@H]1C(=O)O | 0 |
| COC(=O)[C@H]1CCCC[C@@H]1C1CC1 | 73 |
| CC(C)(C)C(=O)CCC(=O)C1CC1 | 98 |
| O=C(CC1CC1)C[C@H](O)C1CCC1 | 206 |
| C=CO[C@H](/C=C/C1CCC1)COC | 329 |
| C#CCC(CC1CCC1)(OC)OC | 362 |

C12H13N5OS2 (±4 kJ/mol)

| isomer | enthalpy above the lowest of these (kJ/mol) |
| --- | --- |
| CSc1nc(NCCSc2cncnc2)ncc1C=O | 0 |
| O=C(Nc1cnc(/C=C\c2nnns2)s1)C1CCCC1 | 116 |
| C#Cc1onnc1/N=C(/[C@H]1C[C@H](C#C)SCN1)[C@H](N)S | 573 |

C12H20FN3O2S4 (±1.3 kJ/mol)

| isomer | enthalpy above the lowest of these (kJ/mol) |
| --- | --- |
| CC(C)(C)[C@H]1CSCCS[C@@]1(F)CCS(=O)(=O)c1nnsn1 | 0 |
| CC(C)(C)[C@H]1CSCCS[C@]1(F)CCS(=O)(=O)c1nnsn1 | 8 |

C8H17N (±0.8 kJ/mol)

| isomer | enthalpy above the lowest of these (kJ/mol) |
| --- | --- |
| CN(C)/C=C/C(C)(C)C | 0 |
| CN(C)/C=C\C(C)(C)C | 29 |

C14H25N3O2 (±1.2 kJ/mol)

| isomer | enthalpy above the lowest of these (kJ/mol) |
| --- | --- |
| CN(C)CC(=O)[C@]12C[C@H](C[C@H]3CCCN3)[C@H]1CNO2 | 0 |
| CN(C)CC(=O)[C@]12C[C@H](C[C@@H]3CCCN3)[C@H]1CNO2 | 1 |
| CN(C)CC(=O)[C@]12C[C@H](C[C@@H]3CCCN3)[C@@H]1CNO2 | 147 |